# Deprotonation enthalpies, calculated (isolated molecules, 298.15 K, ±0.4 kcal/mol)

## CSC(=O)CC(C)=O

| ion formed | atom | deprotonation enthalpy (kcal/mol) |
| --- | --- | --- |
| CSC(=O)[CH-]C(C)=O | C | 338.8 |
| [CH2-]C(=O)CC(=O)SC | C | 358.5 |

## O=CC1CC1[SiH3]

| ion formed | atom | deprotonation enthalpy (kcal/mol) |
| --- | --- | --- |
| O=C[C-]1CC1[SiH3] | C | 372.1 |